## Calculated electron affinities of radicals (isolated molecules, 298.15 K, ±0.5 kcal/mol)

radical: anion, electron affinity (kcal/mol)
- CSC1CC[N]CCO1: CSC1CC[N-]CCO1, 25.2
- CSC1CCS[C]1C(C)=O: CSC1CCS[C-]1C(C)=O, 41.2
- [CH2]C(=O)C1SCCC1SC: [CH2-]C(=O)C1SCCC1SC, 50.6
- CSC1C[N]C(C(F)(F)F)Cc2ncsc21: CSC1C[N-]C(C(F)(F)F)Cc2ncsc21, 44.9